**Isomers of C14H15N3OS (calculated, isolated molecules, 298.15 K, from a machine-learned potential, ±3 kJ/mol)**

isomer,ΔH relative to the lowest isomer listed (kJ/mol)
CSc1cc(CO)c(/C=C\Cc2ccnnc2)cn1,245
N[C@@H]1CC[C@H](C(=O)Nc2cccc3cnccc23)S1,0
O=C(Cc1nncc2ccccc12)[C@@H]1CCNCS1,168